## Calculated conformers (gas phase, atoms numbered as in the SMILES, hydrogens last, machine-learned potential, ±0.004 eV)

### COC(=O)c1nc([C@H](C)[C@]2(C(C)C)CCCC[C@@H]2F)cnc1N

conformer: shape, relative energy (eV)
- 1: C1-O2-C3-O4 0°; O2-C3-C5-N6 -4°; N6-C7-C8-C9 -157°; C7-C8-C10-C11 49°; C8-C10-C11-C12 -76°; C8 on C10 equatorial; C11 on C10 axial; F19 on C18 axial; hydrogen bond N23-H···O4 1.97 Å, 0.000
- 2: C1-O2-C3-O4 0°; O2-C3-C5-N6 -168°; N6-C7-C8-C9 38°; C7-C8-C10-C11 53°; C8-C10-C11-C12 -79°; C8 on C10 equatorial; C11 on C10 axial; F19 on C18 axial, 0.103
- 3: C1-O2-C3-O4 0°; O2-C3-C5-N6 -4°; N6-C7-C8-C9 -125°; C7-C8-C10-C11 -59°; C8-C10-C11-C12 93°; C8 on C10 equatorial; C11 on C10 axial; F19 on C18 axial; hydrogen bond N23-H···O4 1.97 Å, 0.135
- 4: C1-O2-C3-O4 0°; O2-C3-C5-N6 -3°; N6-C7-C8-C9 -133°; C7-C8-C10-C11 -61°; C8-C10-C11-C12 169°; hydrogen bond N23-H···O4 1.97 Å, 0.176
- 5: C1-O2-C3-O4 0°; O2-C3-C5-N6 -164°; N6-C7-C8-C9 -124°; C7-C8-C10-C11 -172°; C8-C10-C11-C12 44°; C8 on C10 equatorial; C11 on C10 axial; F19 on C18 axial, 0.275

### COC(=O)c1nc([C@H](C)[C@@]2(C(C)C)CCCC[C@@H]2F)cnc1N

- 1: C1-O2-C3-O4 0°; O2-C3-C5-N6 -2°; N6-C7-C8-C9 36°; C7-C8-C10-C11 51°; C8-C10-C11-C12 -89°; C8 on C10 axial; C11 on C10 equatorial; F19 on C18 axial; hydrogen bond N23-H···O4 1.97 Å, 0.000
- 2: C1-O2-C3-O4 0°; O2-C3-C5-N6 3°; N6-C7-C8-C9 64°; C7-C8-C10-C11 -57°; C8-C10-C11-C12 -47°; C8 on C10 equatorial; C11 on C10 axial; F19 on C18 equatorial; hydrogen bond N23-H···O4 1.97 Å, 0.001
- 3: C1-O2-C3-O4 0°; O2-C3-C5-N6 2°; N6-C7-C8-C9 43°; C7-C8-C10-C11 48°; C8-C10-C11-C12 -76°; C8 on C10 equatorial; C11 on C10 axial; F19 on C18 equatorial; hydrogen bond N23-H···O4 1.97 Å, 0.128
- 4: C1-O2-C3-O4 0°; O2-C3-C5-N6 -170°; N6-C7-C8-C9 64°; C7-C8-C10-C11 -58°; C8-C10-C11-C12 -47°; C8 on C10 equatorial; C11 on C10 axial; F19 on C18 equatorial, 0.164
- 5: C1-O2-C3-O4 0°; O2-C3-C5-N6 -171°; N6-C7-C8-C9 37°; C7-C8-C10-C11 52°; C8-C10-C11-C12 145°; C8 on C10 axial; C11 on C10 equatorial; F19 on C18 axial, 0.171

### COC(=O)c1nc(C(F)(F)[C@H](N)NN)cnc1C

- 1: C1-O2-C3-O4 0°; O2-C3-C5-N6 16°; N6-C7-C8-F9 177°; C7-C8-C11-N12 -174°; C8-C11-N12-H23 71°, 0.000
- 2: C1-O2-C3-O4 -1°; O2-C3-C5-N6 147°; N6-C7-C8-F9 -45°; C7-C8-C11-N12 53°; C8-C11-N12-H23 -93°; hydrogen bond N14-H···N6 2.26 Å, 0.056
- 3: C1-O2-C3-O4 1°; O2-C3-C5-N6 13°; N6-C7-C8-F9 179°; C7-C8-C11-N12 -64°; C8-C11-N12-H23 174°, 0.082
- 4: C1-O2-C3-O4 -1°; O2-C3-C5-N6 -17°; N6-C7-C8-F9 -64°; C7-C8-C11-N12 56°; C8-C11-N12-H23 67°; hydrogen bond N13-H···N6 2.25 Å, 0.096
- 5: C1-O2-C3-O4 0°; O2-C3-C5-N6 7°; N6-C7-C8-F9 -179°; C7-C8-C11-N12 -64°; C8-C11-N12-H23 164°, 0.120

### COC(=O)c1nc(C)[nH]c1C(=O)OC

- 1: C1-O2-C3-O4 1°; O2-C3-C5-N6 30°; N9-C10-C11-O12 8°; C10-C11-O13-C14 -179°, 0.000
- 2: C1-O2-C3-O4 -3°; O2-C3-C5-N6 135°; N9-C10-C11-O12 -9°; C10-C11-O13-C14 -180°, 0.031
- 3: C1-O2-C3-O4 5°; O2-C3-C5-N6 -135°; N9-C10-C11-O12 -169°; C10-C11-O13-C14 -178°, 0.081
- 4: C1-O2-C3-O4 1°; O2-C3-C5-N6 38°; N9-C10-C11-O12 -166°; C10-C11-O13-C14 -179°, 0.094
- 5: C1-O2-C3-O4 1°; O2-C3-C5-N6 35°; N9-C10-C11-O12 -166°; C10-C11-O13-C14 -179°, 0.096